Bond dissociation enthalpies, calculated (gas phase, 298.15 K, some bonds left out, from a machine-learned potential, ±2 kJ/mol)

NC(C=O)C(=O)OCS:

bond  radicals formed                               bond dissociation enthalpy (kJ/mol)
C-N   [NH2] (amino radical) + O=C[CH]C(=O)OCS       335
C-C   N[CH]C(=O)OCS + [CH]=O (formyl radical)       261
C-C   N[CH]C=O + O=[C]OCS                           283
C-O   NC([C]=O)C=O + [O]CS                          417
C-S   [CH2]OC(=O)C(N)C=O + [SH] (sulfanyl radical)  314
N-H   [NH]C(C=O)C(=O)OCS + [H] (hydrogen atom)      437
C-H   N[C](C=O)C(=O)OCS + [H] (hydrogen atom)       287
C-H   NC([C]=O)C(=O)OCS + [H] (hydrogen atom)       386
C-H   NC(C=O)C(=O)O[CH]S + [H] (hydrogen atom)      414
S-H   NC(C=O)C(=O)OC[S] + [H] (hydrogen atom)       368

NC(CO)C(=O)OCF:

bond  radicals formed                              bond dissociation enthalpy (kJ/mol)
C-N   [NH2] (amino radical) + O=C([CH]CO)OCF       345
C-C   N[CH]C(=O)OCF + [CH2]O                       287
C-O   [CH2]C(N)C(=O)OCF + [OH] (hydroxyl radical)  405
C-C   N[CH]CO + O=[C]OCF                           367
C-O   NC([C]=O)CO + [O]CF                          396
C-F   [CH2]OC(=O)C(N)CO + [F] (fluorine atom)      481
N-H   [NH]C(CO)C(=O)OCF + [H] (hydrogen atom)      428
C-H   N[C](CO)C(=O)OCF + [H] (hydrogen atom)       336
C-H   NC([CH]O)C(=O)OCF + [H] (hydrogen atom)      395
O-H   NC(C[O])C(=O)OCF + [H] (hydrogen atom)       448
C-H   NC(CO)C(=O)O[CH]F + [H] (hydrogen atom)      428

NC(CO)C(=O)OCO:

bond  radicals formed                              bond dissociation enthalpy (kJ/mol)
C-N   [NH2] (amino radical) + O=C([CH]CO)OCO       345
C-C   N[CH]C(=O)OCO + [CH2]O                       289
C-O   [CH2]C(N)C(=O)OCO + [OH] (hydroxyl radical)  405
C-C   N[CH]CO + O=[C]OCO                           370
C-O   NC([C]=O)CO + [O]CO                          415
C-O   [CH2]OC(=O)C(N)CO + [OH] (hydroxyl radical)  421
N-H   [NH]C(CO)C(=O)OCO + [H] (hydrogen atom)      428
C-H   N[C](CO)C(=O)OCO + [H] (hydrogen atom)       345
C-H   NC([CH]O)C(=O)OCO + [H] (hydrogen atom)      393
O-H   NC(C[O])C(=O)OCO + [H] (hydrogen atom)       453
C-H   NC(CO)C(=O)O[CH]O + [H] (hydrogen atom)      411
O-H   NC(CO)C(=O)OC[O] + [H] (hydrogen atom)       449

NC(Cl)C(=O)OCF:

bond  radicals formed                          bond dissociation enthalpy (kJ/mol)
C-N   [NH2] (amino radical) + O=C([CH]Cl)OCF   348
C-Cl  N[CH]C(=O)OCF + [Cl] (chlorine atom)     272
C-C   N[CH]Cl + O=[C]OCF                       361
C-O   NC(Cl)[C]=O + [O]CF                      399
C-O   NC(Cl)C([O])=O + [CH2]F                  404
C-F   [CH2]OC(=O)C(N)Cl + [F] (fluorine atom)  480
N-H   [NH]C(Cl)C(=O)OCF + [H] (hydrogen atom)  446
C-H   N[C](Cl)C(=O)OCF + [H] (hydrogen atom)   349
C-H   NC(Cl)C(=O)O[CH]F + [H] (hydrogen atom)  427